Heats of reaction (calculated, gas phase, 298.15 K, machine-learned potential, ±3 kJ/mol)

reaction: reaction enthalpy (kJ/mol) | ΔG (kJ/mol) | log10 K
COC(=O)CCC(Br)CN + O (water) -> CO (methanol) + NCC(Br)CCC(=O)O: 20.9 | 15.2 | -2.7
COC(=O)CCC(Br)CN + C (methane) -> CCC(Br)CN + COC(C)=O (methyl acetate): 14.9 | 1.3 | -0.2